# Deprotonation enthalpies, calculated (gas phase, 298.15 K, ±2 kJ/mol)

## OC=CC=NS

ion formed,atom,deprotonation enthalpy (kJ/mol)
[O-]C=CC=NS,O,1410
OC=CC=N[S-],S,1415

## CCC=NCS(C)(=O)=O

ion formed,atom,deprotonation enthalpy (kJ/mol)
CCC=N[CH-]S(C)(=O)=O,C,1499
[CH2-]S(=O)(=O)CN=CCC,C,1531

## C1CC2CCC2CNO1

ion formed,atom,deprotonation enthalpy (kJ/mol)
C1CC2CCC2C[N-]O1,N,1610